Distorted molecules, computed positions (Å), displacements from the relaxed shape (Å), forces (kcal/mol/Å, ±0.2) and work on the way back, half of force times distance (kcal/mol). Atoms in the order of the SMILES, hydrogens last

O=C(O)C/C=C\CO:

atom x y z dx dy dz Fx Fy Fz work
O1 0.953 0.947 1.525 0.024 0.033 -0.033 3.4 7.6 16.8 0.1
C2 -0.172 1.280 1.232 -0.003 0.005 0.032 14.5 -42.5 -52.9 1.0
O3 -1.038 1.821 2.044 -0.015 -0.064 0.010 -24.8 12.2 -3.8 0.2
C4 -0.706 0.956 -0.213 0.031 -0.115 -0.033 -55.1 173.4 74.3 12.1
C5 -1.170 -0.303 -0.415 -0.041 0.074 -0.051 25.1 -167.6 -11.9 6.4
C6 -0.309 -1.357 -0.655 0.023 0.036 0.049 -58.0 -17.5 -14.2 1.3
C7 1.138 -1.346 -1.025 0.000 0.065 -0.017 18.9 -32.1 86.1 1.8
O8 1.863 -0.157 -0.883 0.044 0.029 0.014 -12.7 7.0 50.6 -0.2
H9 -0.631 1.965 2.889 -0.052 0.025 -0.003 10.9 1.1 17.9 0.3
H10 -1.558 1.716 -0.319 0.049 0.006 -0.017 14.9 -22.6 4.4 -0.3
H11 -0.039 1.391 -0.855 -0.071 0.037 0.038 50.9 4.2 -38.8 2.5
H12 -2.150 -0.647 -0.142 0.018 -0.043 0.025 -11.0 11.3 0.3 0.3
H13 -0.827 -2.412 -0.703 -0.033 -0.040 0.068 29.1 47.0 2.2 1.3
H14 1.627 -2.242 -0.424 0.027 -0.062 -0.048 -17.1 37.3 -12.6 1.1
H15 1.308 -1.692 -1.962 0.038 0.052 0.077 0.9 -17.1 -74.3 3.3
H16 1.735 0.094 0.094 -0.015 -0.022 0.075 10.1 -1.7 -43.9 1.7

Sum of the work: 33.0 kcal/mol. Energy above the relaxed shape: 32.4 kcal/mol

C=C/C=C/OOC:

atom x y z dx dy dz Fx Fy Fz work
C1 -1.881 -1.019 2.106 0.000 0.000 0.000 1.5 1.2 -3.7 0.0
C2 -0.601 -0.970 1.717 0.000 0.000 0.000 4.3 -1.4 3.7 0.0
C3 -0.171 -0.566 0.391 0.000 0.000 0.000 -170.4 6.2 11.4 0.0
C4 0.970 -0.484 -0.067 -0.157 0.054 -0.137 265.6 -49.2 97.3 28.8
O5 1.695 -0.183 -1.116 0.000 0.000 0.000 -24.3 11.2 -30.4 0.0
O6 0.670 0.201 -2.057 0.000 0.000 0.000 -1.0 13.2 -33.8 0.0
C7 0.712 1.618 -2.099 0.000 0.000 0.000 -1.6 -0.3 -2.6 0.0
H8 -2.151 -1.329 3.103 0.000 0.000 0.000 0.6 -0.1 0.5 0.0
H9 -2.682 -0.750 1.430 0.000 0.000 0.000 0.5 -0.2 0.4 0.0
H10 0.176 -1.246 2.421 0.000 0.000 0.000 1.3 0.1 -0.7 0.0
H11 -0.916 -0.298 -0.342 0.000 0.000 0.000 -18.1 -0.4 4.5 0.0
H12 1.915 -0.812 0.759 0.000 0.000 0.000 -59.0 19.0 -47.0 0.0
H13 -0.051 1.890 -2.825 0.000 0.000 0.000 0.1 0.6 0.3 0.0
H14 0.468 2.041 -1.125 0.000 0.000 0.000 0.2 0.1 0.3 0.0
H15 1.687 1.964 -2.433 0.000 0.000 0.000 0.2 0.1 -0.2 0.0

Sum of the work: 28.8 kcal/mol. Energy above the relaxed shape: 31.9 kcal/mol

CS[C@H]1CCC[C@@H](OS(=O)(=O)O)C1:

atom x y z dx dy dz Fx Fy Fz work
C1 1.453 0.708 -3.336 0.108 0.004 0.006 -99.2 1.7 6.1 5.3
S2 1.898 1.638 -1.905 0.000 0.000 0.000 12.5 9.4 11.5 0.0
C3 1.294 0.574 -0.571 0.000 0.000 0.000 -1.1 -0.8 -1.2 0.0
C4 1.866 1.094 0.745 0.000 0.000 0.000 1.0 0.2 -0.7 0.0
C5 1.385 0.250 1.921 0.000 0.000 0.000 0.0 0.6 0.0 0.0
C6 -0.138 0.187 1.977 0.000 0.000 0.000 -0.3 -0.5 0.9 0.0
C7 -0.674 -0.328 0.662 0.000 0.000 0.000 -0.5 -0.7 -0.3 0.0
O8 -2.136 -0.288 0.753 0.000 0.000 0.000 0.0 -0.2 -0.1 0.0
S9 -2.929 -1.457 0.092 0.000 0.000 0.000 -0.6 0.5 -0.6 0.0
O10 -4.294 -1.109 0.201 0.000 0.000 0.000 0.7 -0.2 0.1 0.0
O11 -2.325 -1.827 -1.132 0.000 0.000 0.000 0.0 0.0 0.5 0.0
O12 -2.632 -2.662 1.075 0.000 0.000 0.000 0.1 -0.2 -0.1 0.0
C13 -0.231 0.527 -0.509 0.000 0.000 0.000 -0.2 -0.5 -0.3 0.0
H14 1.750 -0.305 -3.323 0.000 0.000 0.000 17.6 -22.0 -0.1 0.0
H15 1.731 1.223 -4.216 0.000 0.000 0.000 15.9 10.7 -18.0 0.0
H16 0.261 0.670 -3.408 0.000 0.000 0.000 54.2 1.0 2.7 0.0
H17 1.683 -0.432 -0.755 0.000 0.000 0.000 0.2 -0.2 -0.1 0.0
H18 2.955 1.098 0.696 0.000 0.000 0.000 -0.5 0.1 0.0 0.0
H19 1.544 2.131 0.881 0.000 0.000 0.000 0.0 0.2 0.1 0.0
H20 1.771 0.658 2.856 0.000 0.000 0.000 -0.1 -0.1 -0.2 0.0
H21 1.788 -0.762 1.829 0.000 0.000 0.000 0.1 -0.4 -0.2 0.0
H22 -0.549 1.183 2.151 0.000 0.000 0.000 -0.1 0.3 0.1 0.0
H23 -0.474 -0.457 2.791 0.000 0.000 0.000 0.2 0.2 -0.4 0.0
H24 -0.375 -1.368 0.512 0.000 0.000 0.000 0.1 0.4 0.0 0.0
H25 -3.248 -2.604 1.815 0.000 0.000 0.000 -0.1 0.1 0.1 0.0
H26 -0.615 1.539 -0.371 0.000 0.000 0.000 -0.1 0.2 0.0 0.0
H27 -0.652 0.123 -1.428 0.000 0.000 0.000 0.1 0.2 -0.1 0.0

Sum of the work: 5.3 kcal/mol. Energy above the relaxed shape: 5.9 kcal/mol

C[S@](=O)[C@H]1C[C@@H]1/C=C\c1ccc(F)cc1:

atom x y z dx dy dz Fx Fy Fz work
C1 -3.265 0.348 -1.545 -0.041 0.006 -0.028 58.7 -26.0 15.0 1.5
S2 -2.046 1.245 -0.549 -0.034 0.014 -0.012 24.3 -8.2 -3.1 0.5
O3 -1.966 2.630 -1.092 0.045 -0.001 -0.058 -4.1 -5.9 1.6 0.1
C4 -0.515 0.387 -1.216 0.060 -0.062 0.042 -35.6 125.1 -46.5 5.9
C5 -0.122 0.914 -2.641 -0.004 -0.005 -0.034 -25.1 24.8 19.4 0.3
C6 0.673 1.279 -1.396 0.014 -0.013 -0.027 -5.9 45.0 10.6 0.5
C7 2.024 0.714 -1.212 0.023 0.015 -0.065 -26.2 -27.1 55.3 2.3
C8 2.359 -0.102 -0.169 -0.015 0.014 -0.020 26.8 21.7 -14.4 -0.1
C9 1.570 -0.505 1.024 0.005 0.051 0.027 12.4 -50.1 -4.3 1.3
C10 0.604 0.254 1.717 -0.044 -0.030 0.082 89.0 65.9 -130.2 8.3
C11 -0.134 -0.178 2.682 -0.026 -0.015 -0.029 -46.4 -31.7 69.3 0.2
C12 0.003 -1.426 3.142 -0.066 0.037 -0.008 69.4 -91.2 -2.1 4.0
F13 -0.635 -1.862 4.247 0.025 0.042 0.060 -3.1 5.6 -12.0 0.3
C14 1.020 -2.301 2.570 0.039 0.020 0.008 -31.2 -9.6 1.5 0.7
C15 1.796 -1.865 1.457 0.064 -0.011 -0.035 -125.8 108.2 91.7 6.2
H16 -4.179 0.675 -1.211 0.026 -0.040 0.023 -50.9 19.7 11.6 0.9
H17 -3.152 -0.724 -1.288 -0.003 -0.002 0.010 -0.1 11.7 -10.4 0.1
H18 -3.037 0.609 -2.554 -0.009 0.068 0.015 -2.3 -3.0 -17.6 0.2
H19 -0.416 -0.574 -0.988 0.046 0.016 -0.005 9.8 -88.3 20.8 0.5
H20 0.218 0.142 -3.315 -0.085 -0.032 -0.049 7.1 3.5 -0.2 0.4
H21 -0.734 1.771 -3.093 -0.042 0.061 -0.025 18.3 -35.5 19.7 1.7
H22 0.575 2.398 -1.003 0.050 0.067 0.081 -2.9 -55.6 -25.9 3.0
H23 2.742 0.980 -1.920 -0.002 0.042 -0.021 25.5 4.3 -23.5 -0.3
H24 3.424 -0.459 -0.210 0.044 0.059 -0.022 -27.5 3.2 6.5 0.6
H25 0.533 1.294 1.364 0.000 -0.010 0.066 -4.8 -11.2 7.8 -0.3
H26 -0.778 0.418 3.200 0.039 -0.063 -0.008 -40.0 40.7 24.4 2.2
H27 1.038 -3.382 2.922 -0.060 -0.057 -0.023 5.0 38.3 -8.1 1.1
H28 2.438 -2.479 1.073 -0.014 0.032 0.051 85.5 -74.6 -56.6 3.2

Sum of the work: 45.2 kcal/mol. Energy above the relaxed shape: 44.3 kcal/mol

C=C(C)C(=O)C(=O)c1ccc([N+](=O)[O-])cc1:

atom x y z dx dy dz Fx Fy Fz work
C1 2.672 2.004 -0.735 0.000 0.000 0.000 -0.1 -0.2 0.0 0.0
C2 2.830 1.085 0.226 0.000 0.000 0.000 0.3 0.0 0.0 0.0
C3 3.842 1.192 1.323 0.000 0.000 0.000 0.0 -0.1 0.6 0.0
C4 1.954 -0.105 0.278 0.000 0.000 0.000 0.0 0.5 -0.3 0.0
O5 2.007 -0.913 1.185 0.000 0.000 0.000 -0.7 -0.3 0.5 0.0
C6 0.968 -0.382 -0.859 0.000 0.000 0.000 0.6 -0.5 -5.2 0.0
O7 1.391 -0.491 -1.990 0.000 0.000 0.000 2.1 0.1 -0.7 0.0
C8 -0.472 -0.579 -0.528 0.000 0.000 0.000 33.8 2.3 -15.7 0.0
C9 -0.965 -0.436 0.769 0.000 0.000 0.000 177.9 16.8 -58.2 0.0
C10 -2.199 -0.629 0.722 0.123 -0.031 -0.297 -153.4 31.8 330.9 59.1
C11 -3.157 -0.902 -0.043 0.000 0.000 0.000 -74.2 -37.1 -156.3 0.0
N12 -4.595 -1.073 0.216 0.000 0.000 0.000 -0.2 3.2 18.5 0.0
O13 -4.976 -0.975 1.372 0.000 0.000 0.000 2.1 0.0 -1.9 0.0
O14 -5.317 -1.301 -0.743 0.000 0.000 0.000 6.8 0.9 0.5 0.0
C15 -2.694 -1.051 -1.344 0.000 0.000 0.000 -17.3 -7.5 -29.1 0.0
C16 -1.340 -0.886 -1.579 0.000 0.000 0.000 1.8 -0.2 -2.8 0.0
H17 1.943 1.889 -1.523 0.000 0.000 0.000 -0.1 0.0 -0.1 0.0
H18 3.290 2.891 -0.754 0.000 0.000 0.000 0.0 0.1 0.0 0.0
H19 4.422 2.106 1.219 0.000 0.000 0.000 -0.1 -0.1 0.0 0.0
H20 4.517 0.337 1.303 0.000 0.000 0.000 0.0 0.0 -0.2 0.0
H21 3.358 1.183 2.299 0.000 0.000 0.000 0.0 0.1 -0.3 0.0
H22 -0.297 -0.217 1.587 0.000 0.000 0.000 -11.1 -1.2 4.5 0.0
H23 -2.733 -0.500 2.011 0.000 0.000 0.000 29.9 -8.5 -80.8 0.0
H24 -3.387 -1.287 -2.135 0.000 0.000 0.000 2.0 -0.5 -4.7 0.0
H25 -0.934 -0.990 -2.575 0.000 0.000 0.000 -0.2 0.1 0.8 0.0

Sum of the work: 59.1 kcal/mol. Energy above the relaxed shape: 68.6 kcal/mol